# Computed deprotonation enthalpies (gas phase, 298.15 K, machine-learned potential, ±2 kJ/mol)

## NCCC(=O)Nc1cccc(C(N)=O)c1

| ion formed | atom | deprotonation enthalpy (kJ/mol) |
| --- | --- | --- |
| NCCC(=O)[N-]c1cccc(C(N)=O)c1 | N | 1426.2 |
| [NH-]C(=O)c1cccc(NC(=O)CCN)c1 | N | 1475.7 |
| NC[CH-]C(=O)Nc1cccc(C(N)=O)c1 | C | 1500.6 |

## C=C(C)N1C(=O)CC(=O)NC1=O

| ion formed | atom | deprotonation enthalpy (kJ/mol) |
| --- | --- | --- |
| C=C(C)n1c(=O)[cH-]c(=O)[nH]c1=O | C | 1365.5 |
| C=C(C)N1C(=O)CC(=O)[N-]C1=O | N | 1400.3 |

## CCC1CC(Cc2ccccc2)CCC1S

| ion formed | atom | deprotonation enthalpy (kJ/mol) |
| --- | --- | --- |
| CCC1CC(Cc2ccccc2)CCC1[S-] | S | 1457.4 |

## C=CCC#CCOC(C)=O

| ion formed | atom | deprotonation enthalpy (kJ/mol) |
| --- | --- | --- |
| C=CCC#CCOC([CH2-])=O | C | 1545.2 |

## COc1ccc(C=CC(=O)CCl)cc1

| ion formed | atom | deprotonation enthalpy (kJ/mol) |
| --- | --- | --- |
| COc1ccc(C=CC(=O)[CH-]Cl)cc1 | C | 1467.4 |

## Nc1cc([N+](=O)[O-])nc(Cl)n1

| ion formed | atom | deprotonation enthalpy (kJ/mol) |
| --- | --- | --- |
| [NH-]c1cc([N+](=O)[O-])nc(Cl)n1 | N | 1385.0 |

## CC(C)(C)C1CCCC(C(=O)Oc2nn[nH]n2)CC1

| ion formed | atom | deprotonation enthalpy (kJ/mol) |
| --- | --- | --- |
| CC(C)(C)C1CCCC(C(=O)Oc2nn[n-]n2)CC1 | N | 1365.2 |
| CC(C)(C)C1CCC[C-](C(=O)Oc2nn[nH]n2)CC1 | C | 1482.6 |

## COP(=O)(CC(C)=O)OC

| ion formed | atom | deprotonation enthalpy (kJ/mol) |
| --- | --- | --- |
| COP(=O)([CH-]C(C)=O)OC | C | 1446.7 |
| [CH2-]C(=O)CP(=O)(OC)OC | C | 1502.2 |